Calculated conformers (gas phase, atoms numbered as in the SMILES, hydrogens last, from a machine-learned potential, ±0.4 kJ/mol):

COCC(=O)c1cccc(F)c1

conformer: shape | relative energy (kJ/mol)
1: C1-O2-C3-C4 -65°; O2-C3-C4-O5 131°; C3-C4-C6-C7 -7° | 0.0
2: C1-O2-C3-C4 75°; O2-C3-C4-O5 -3°; C3-C4-C6-C7 0° | 2.1
3: C1-O2-C3-C4 -178°; O2-C3-C4-O5 131°; C3-C4-C6-C7 173° | 3.9
4: C1-O2-C3-C4 -180°; O2-C3-C4-O5 0°; C3-C4-C6-C7 0° | 8.0

COCC(=O)c1cccc(O)c1

1: C1-O2-C3-C4 -65°; O2-C3-C4-O5 132°; C3-C4-C6-C7 -7°; C9-C10-O11-H21 -180° | 0.0
2: C1-O2-C3-C4 -76°; O2-C3-C4-O5 3°; C3-C4-C6-C7 0°; C9-C10-O11-H21 180° | 1.1
3: C1-O2-C3-C4 65°; O2-C3-C4-O5 -133°; C3-C4-C6-C7 -176°; C9-C10-O11-H21 178° | 1.6
4: C1-O2-C3-C4 -65°; O2-C3-C4-O5 132°; C3-C4-C6-C7 -8°; C9-C10-O11-H21 -1° | 3.2
5: C1-O2-C3-C4 175°; O2-C3-C4-O5 -130°; C3-C4-C6-C7 9°; C9-C10-O11-H21 -180° | 4.1

COCC(=O)c1cccc(OC)c1

1: C1-O2-C3-C4 65°; O2-C3-C4-O5 -131°; C3-C4-C6-C7 6°; C9-C10-O11-C12 -179° | 0.0
2: C1-O2-C3-C4 75°; O2-C3-C4-O5 -2°; C3-C4-C6-C7 0°; C9-C10-O11-C12 -178° | 1.1
3: C1-O2-C3-C4 -65°; O2-C3-C4-O5 133°; C3-C4-C6-C7 175°; C9-C10-O11-C12 -179° | 1.8
4: C1-O2-C3-C4 179°; O2-C3-C4-O5 -126°; C3-C4-C6-C7 4°; C9-C10-O11-C12 -180° | 4.1

COCC(=O)c1cccc(S(C)(=O)=O)c1

1: C1-O2-C3-C4 68°; O2-C3-C4-O5 -130°; C3-C4-C6-C7 -172°; C9-C10-S11-C12 95° | 0.0
2: C1-O2-C3-C4 178°; O2-C3-C4-O5 128°; C3-C4-C6-C7 175°; C9-C10-S11-C12 -90° | 1.0
3: C1-O2-C3-C4 66°; O2-C3-C4-O5 -137°; C3-C4-C6-C7 14°; C9-C10-S11-C12 100° | 1.3
4: C1-O2-C3-C4 67°; O2-C3-C4-O5 -138°; C3-C4-C6-C7 -172°; C9-C10-S11-C12 -94° | 1.4
5: C1-O2-C3-C4 -76°; O2-C3-C4-O5 0°; C3-C4-C6-C7 -176°; C9-C10-S11-C12 -86° | 2.4

COCC(=O)c1ccccc1

1: C1-O2-C3-C4 -66°; O2-C3-C4-O5 133°; C3-C4-C6-C7 173° | 0.0
2: C1-O2-C3-C4 75°; O2-C3-C4-O5 -2°; C3-C4-C6-C7 -180° | 1.9
3: C1-O2-C3-C4 174°; O2-C3-C4-O5 -131°; C3-C4-C6-C7 -174° | 4.2
4: C1-O2-C3-C4 180°; O2-C3-C4-O5 0°; C3-C4-C6-C7 180° | 7.9

COc1cccc(C(=O)CC(C)=O)c1

1: C1-O2-C3-C4 -179°; C6-C7-C8-O9 10°; C7-C8-C10-C11 -82°; C8-C10-C11-C12 -71° | 0.0
2: C1-O2-C3-C4 179°; C6-C7-C8-O9 -170°; C7-C8-C10-C11 -84°; C8-C10-C11-C12 -73° | 0.4
3: C1-O2-C3-C4 180°; C6-C7-C8-O9 -178°; C7-C8-C10-C11 177°; C8-C10-C11-C12 76° | 4.3
4: C1-O2-C3-C4 -1°; C6-C7-C8-O9 11°; C7-C8-C10-C11 -87°; C8-C10-C11-C12 -75° | 4.5